A relaxed molecule, computed positions (Å). Atoms in the order of the SMILES, hydrogens last

## COC[C@@H](O)F

Bonds of each atom but hydrogen, with their lengths:
C1: O2 1.422, H7 1.089, H8 1.093, H9 1.085
O2: C1 1.422, C3 1.411
C3: O2 1.411, C4 1.518, H10 1.089, H11 1.091
C4: C3 1.518, O5 1.368, F6 1.395, H12 1.088
O5: C4 1.368, H13 0.965
F6: C4 1.395

atom,x (Å),y (Å),z (Å)
C1,1.547,-0.145,-0.768
O2,0.204,0.206,-1.076
C3,-0.477,0.842,-0.016
C4,-1.097,-0.181,0.919
O5,-1.678,-1.207,0.226
F6,-0.094,-0.681,1.750
H7,1.597,-0.921,-0.006
H8,2.098,0.732,-0.420
H9,1.989,-0.505,-1.691
H10,-1.279,1.426,-0.464
H11,0.186,1.505,0.542
H12,-1.843,0.259,1.577
H13,-1.152,-1.330,-0.574